Conformers (calculated, isolated molecules, atoms numbered as in the SMILES, hydrogens last, machine-learned potential, ±0.4 kJ/mol)

**O=C(Oc1cnccn1)c1ccc(CCc2ccccc2)cc1**

| conformer | shape | energy above the lowest (kJ/mol) |
| --- | --- | --- |
| 1 | O1-C2-O3-C4 1°; C2-O3-C4-C5 57°; O1-C2-C10-C11 -2°; C12-C13-C14-C15 82°; C13-C14-C15-C16 62° | 0.0 |
| 2 | O1-C2-O3-C4 2°; C2-O3-C4-C5 -57°; O1-C2-C10-C11 -177°; C12-C13-C14-C15 96°; C13-C14-C15-C16 -62° | 0.1 |
| 3 | O1-C2-O3-C4 1°; C2-O3-C4-C5 56°; O1-C2-C10-C11 179°; C12-C13-C14-C15 82°; C13-C14-C15-C16 62° | 0.3 |
| 4 | O1-C2-O3-C4 0°; C2-O3-C4-C5 55°; O1-C2-C10-C11 178°; C12-C13-C14-C15 -88°; C13-C14-C15-C16 -180° | 3.6 |

**O=C([SiH3])/C=C/[C@@H](O)C1CCC1**

| conformer | shape | energy above the lowest (kJ/mol) |
| --- | --- | --- |
| 1 | O1-C2-C4-C5 -179°; C4-C5-C6-O7 -7°; C5-C6-O7-H18 -62°; C5-C6-C8-C9 -68° | 0.0 |
| 2 | O1-C2-C4-C5 -180°; C4-C5-C6-O7 123°; C5-C6-O7-H18 -59°; C5-C6-C8-C9 -171° | 0.4 |
| 3 | O1-C2-C4-C5 -180°; C4-C5-C6-O7 -8°; C5-C6-O7-H18 -62°; C5-C6-C8-C9 -73° | 3.4 |
| 4 | O1-C2-C4-C5 -179°; C4-C5-C6-O7 -9°; C5-C6-O7-H18 -60°; C5-C6-C8-C9 53° | 4.5 |
| 5 | O1-C2-C4-C5 -3°; C4-C5-C6-O7 -4°; C5-C6-O7-H18 176°; C5-C6-C8-C9 172° | 5.8 |

**O=C([SiH3])/C=C\[C@@H](O)C1CCC1**

| conformer | shape | energy above the lowest (kJ/mol) |
| --- | --- | --- |
| 1 | O1-C2-C4-C5 -23°; C4-C5-C6-O7 73°; C5-C6-O7-H18 -71°; C5-C6-C8-C9 -175°; hydrogen bond O7-H···O1 1.98 Å | 0.0 |
| 2 | O1-C2-C4-C5 -22°; C4-C5-C6-O7 73°; C5-C6-O7-H18 -71°; C5-C6-C8-C9 170°; hydrogen bond O7-H···O1 2.00 Å | 0.4 |
| 3 | O1-C2-C4-C5 -23°; C4-C5-C6-O7 73°; C5-C6-O7-H18 -71°; C5-C6-C8-C9 168°; hydrogen bond O7-H···O1 2.00 Å | 1.6 |
| 4 | O1-C2-C4-C5 -13°; C4-C5-C6-O7 -26°; C5-C6-O7-H18 49°; C5-C6-C8-C9 -75°; hydrogen bond O7-H···O1 1.77 Å | 3.1 |
| 5 | O1-C2-C4-C5 -6°; C4-C5-C6-O7 -39°; C5-C6-O7-H18 61°; C5-C6-C8-C9 169°; hydrogen bond O7-H···O1 1.81 Å | 4.3 |

**N[C@@H]1CCC=C[C@@H]1[C@@H]1CO1**

| conformer | shape | energy above the lowest (kJ/mol) |
| --- | --- | --- |
| 1 | H11-N1-C2-C3 49°; C6-C7-C8-C9 10° | 0.0 |
| 2 | H11-N1-C2-C3 -58°; C6-C7-C8-C9 145° | 0.0 |
| 3 | H11-N1-C2-C3 -61°; C6-C7-C8-C9 142° | 1.1 |
| 4 | H11-N1-C2-C3 -171°; C6-C7-C8-C9 34° | 3.1 |
| 5 | H11-N1-C2-C3 -52°; C6-C7-C8-C9 24° | 3.5 |

**N[C@@H]1CCC=C[C@H]1[C@H]1CO1**

| conformer | shape | energy above the lowest (kJ/mol) |
| --- | --- | --- |
| 1 | H11-N1-C2-C3 -175°; C6-C7-C8-C9 -140° | 0.0 |
| 2 | H11-N1-C2-C3 -174°; C6-C7-C8-C9 81°; hydrogen bond N1-H···O10 2.21 Å | 1.2 |
| 3 | H11-N1-C2-C3 -52°; C6-C7-C8-C9 -143° | 6.1 |
| 4 | H11-N1-C2-C3 -65°; C6-C7-C8-C9 -24° | 6.6 |
| 5 | H11-N1-C2-C3 -176°; C6-C7-C8-C9 -15° | 9.0 |

**O[C@@H]1CSc2c(CC(F)(F)F)cccc21**

| conformer | shape | energy above the lowest (kJ/mol) |
| --- | --- | --- |
| 1 | H16-O1-C2-C3 66°; C5-C6-C7-C8 97°; C6-C7-C8-F9 -178° | 0.0 |
| 2 | H16-O1-C2-C3 69°; C5-C6-C7-C8 92°; C6-C7-C8-F9 -59° | 0.4 |
| 3 | H16-O1-C2-C3 -79°; C5-C6-C7-C8 91°; C6-C7-C8-F9 61° | 3.3 |
| 4 | H16-O1-C2-C3 69°; C5-C6-C7-C8 177°; C6-C7-C8-F9 62° | 3.8 |
| 5 | H16-O1-C2-C3 -160°; C5-C6-C7-C8 92°; C6-C7-C8-F9 -179° | 5.9 |